Conformers, computed (isolated molecules, atoms numbered as in the SMILES, hydrogens last, from a machine-learned potential, ±0.1 kcal/mol):

C=C(S)/C=C/P(C)C

| conformer | shape | energy above the lowest (kcal/mol) |
| --- | --- | --- |
| 1 | C1-C2-S3-H11 0°; C1-C2-C4-C5 -180°; C4-C5-P6-C7 130° | 0.00 |
| 2 | C1-C2-S3-H11 -140°; C1-C2-C4-C5 -172°; C4-C5-P6-C7 131° | 0.14 |
| 3 | C1-C2-S3-H11 148°; C1-C2-C4-C5 -42°; C4-C5-P6-C7 136° | 2.17 |
| 4 | C1-C2-S3-H11 0°; C1-C2-C4-C5 180°; C4-C5-P6-C7 -50° | 3.08 |
| 5 | C1-C2-S3-H11 -141°; C1-C2-C4-C5 -172°; C4-C5-P6-C7 -46° | 3.12 |

C=C(S)/C=C\P(C)C

| conformer | shape | energy above the lowest (kcal/mol) |
| --- | --- | --- |
| 1 | C1-C2-S3-H11 -153°; C1-C2-C4-C5 -171°; C4-C5-P6-C7 -179° | 0.00 |
| 2 | C1-C2-S3-H11 -153°; C1-C2-C4-C5 -165°; C4-C5-P6-C7 73° | 0.05 |
| 3 | C1-C2-S3-H11 150°; C1-C2-C4-C5 -53°; C4-C5-P6-C7 -58° | 0.55 |
| 4 | C1-C2-S3-H11 144°; C1-C2-C4-C5 -49°; C4-C5-P6-C7 -152° | 0.59 |
| 5 | C1-C2-S3-H11 10°; C1-C2-C4-C5 52°; C4-C5-P6-C7 58° | 1.16 |

COC(=O)c1cncc(C(N)=O)c1

| conformer | shape | energy above the lowest (kcal/mol) |
| --- | --- | --- |
| 1 | C1-O2-C3-O4 0°; O2-C3-C5-C6 -1°; C8-C9-C10-N11 -164°; C9-C10-N11-H19 18° | 0.00 |
| 2 | C1-O2-C3-O4 0°; O2-C3-C5-C6 179°; C8-C9-C10-N11 -20°; C9-C10-N11-H19 -173° | 0.09 |
| 3 | C1-O2-C3-O4 0°; O2-C3-C5-C6 -2°; C8-C9-C10-N11 -21°; C9-C10-N11-H19 -173° | 0.35 |
| 4 | C1-O2-C3-O4 0°; O2-C3-C5-C6 179°; C8-C9-C10-N11 -163°; C9-C10-N11-H19 20° | 0.58 |